A relaxed molecule: calculated positions (Å); atoms in the order of the SMILES, hydrogens last

30
C12H17N
N 1.847 -2.135 -2.817
C 1.682 -0.689 -2.697
C 1.815 -0.246 -1.248
C 1.738 1.294 -1.125
C 0.766 1.563 0.024
C -0.242 0.417 -0.108
C -1.195 0.265 1.044
C -0.733 0.024 2.340
C -1.620 -0.105 3.402
C -2.990 0.004 3.189
C -3.464 0.243 1.905
C -2.571 0.371 0.845
C 0.677 -0.787 -0.360
H 2.799 -2.393 -2.589
H 1.685 -2.435 -3.769
H 0.678 -0.436 -3.049
H 2.388 -0.115 -3.311
H 2.779 -0.605 -0.879
H 2.715 1.752 -0.973
H 1.329 1.710 -2.049
H 1.279 1.483 0.985
H 0.299 2.547 -0.024
H -0.833 0.597 -1.012
H 0.330 -0.063 2.524
H -1.241 -0.290 4.398
H -3.679 -0.097 4.014
H -4.527 0.330 1.726
H -2.946 0.558 -0.153
H 0.165 -1.627 -0.826
H 1.071 -1.138 0.596

Bonds of each atom but hydrogen, with their lengths:
N1: C2 1.460, H14 1.012, H15 1.011
C2: N1 1.460, C3 1.521, H16 1.094, H17 1.098
C3: C2 1.521, C4 1.547, C13 1.542, H18 1.093
C4: C3 1.547, C5 1.529, H19 1.090, H20 1.093
C5: C4 1.529, C6 1.532, H21 1.092, H22 1.090
C6: C5 1.532, C7 1.503, C13 1.535, H23 1.095
C7: C6 1.503, C8 1.397, C12 1.394
C8: C7 1.397, C9 1.390, H24 1.082
C9: C8 1.390, C10 1.391, H25 1.082
C10: C9 1.391, C11 1.389, H26 1.080
C11: C10 1.389, C12 1.392, H27 1.081
C12: C7 1.394, C11 1.392, H28 1.082
C13: C3 1.542, C6 1.535, H29 1.089, H30 1.092

Aromatic bonds: C7:C8, C7:C12, C8:C9, C9:C10, C10:C11, C11:C12

C6 [C@H]: H23, C7, C13 anticlockwise seen from C5

SMILES: NC[C@H]1CC[C@H](c2ccccc2)C1